Computed conformers (isolated molecules, atoms numbered as in the SMILES, hydrogens last, machine-learned potential, ±0.004 eV)

CN(/C=C\[N+](=O)[O-])CBr

conformer: shape | relative energy (eV)
- 1: C1-N2-C3-C4 29°; C3-C4-N5-O6 -161°; C1-N2-C8-Br9 75° | 0.000
- 2: C1-N2-C3-C4 174°; C3-C4-N5-O6 23°; C1-N2-C8-Br9 -78° | 0.030
- 3: C1-N2-C3-C4 -177°; C3-C4-N5-O6 163°; C1-N2-C8-Br9 77° | 0.031

CN(C[N+](=O)[O-])c1cnn[nH]1

- 1: C1-N2-C3-N4 67°; N2-C3-N4-O5 -166°; C1-N2-C7-C8 101°; hydrogen bond N11-H···O6 2.17 Å | 0.000
- 2: C1-N2-C3-N4 76°; N2-C3-N4-O5 169°; C1-N2-C7-C8 -163° | 0.053
- 3: C1-N2-C3-N4 114°; N2-C3-N4-O5 -111°; C1-N2-C7-C8 9°; hydrogen bond N11-H···O6 2.16 Å | 0.093

OCc1nccc(CCl)n1

- 1: H11-O1-C2-C3 6°; O1-C2-C3-N4 -4°; C6-C7-C8-Cl9 -1°; hydrogen bond O1-H···N4 2.02 Å | 0.000
- 2: H11-O1-C2-C3 2°; O1-C2-C3-N4 179°; C6-C7-C8-Cl9 67°; hydrogen bond O1-H···N10 2.03 Å | 0.043
- 3: H11-O1-C2-C3 176°; O1-C2-C3-N4 97°; C6-C7-C8-Cl9 4° | 0.217
- 4: H11-O1-C2-C3 179°; O1-C2-C3-N4 95°; C6-C7-C8-Cl9 66° | 0.244

Fc1ccc(C=C=Cc2ccccc2)cc1

- 1: C4-C5-C6-C7 -180°; C7-C8-C9-C10 -4° | 0.000
- 2: C4-C5-C6-C7 -177°; C7-C8-C9-C10 2° | 0.002

C#C[C@@H]1CC[C@@H](C(C)=O)[C@@H]1OC

- 1: C5-C6-C7-C8 -160°; C6-C10-O11-C12 177° | 0.000
- 2: C5-C6-C7-C8 -93°; C6-C10-O11-C12 175° | 0.023
- 3: C5-C6-C7-C8 -157°; C6-C10-O11-C12 83° | 0.048
- 4: C5-C6-C7-C8 -78°; C6-C10-O11-C12 148° | 0.048
- 5: C5-C6-C7-C8 -78°; C6-C10-O11-C12 85° | 0.061

C#C[C@@H]1CC[C@@H](C(C)=O)[C@H]1OC

- 1: C5-C6-C7-C8 177°; C6-C10-O11-C12 -166° | 0.000
- 2: C5-C6-C7-C8 175°; C6-C10-O11-C12 -169° | 0.016
- 3: C5-C6-C7-C8 -151°; C6-C10-O11-C12 -171° | 0.019
- 4: C5-C6-C7-C8 20°; C6-C10-O11-C12 -166° | 0.044
- 5: C5-C6-C7-C8 -157°; C6-C10-O11-C12 -84° | 0.056